**Calculated isomers (gas phase, 298.15 K, ±0.011 eV)**

C9H12N4O

{"isomer": "OC[C@@H]1C[C@@H](/N=N/c2ncccn2)C1", "relative_enthalpy_ev": 0.000}
{"isomer": "OC[C@@H]1C[C@H](/N=N/c2ncccn2)C1", "relative_enthalpy_ev": 0.010}

C12H19N3O2S

{"isomer": "O=C(N[C@]12CC[C@H]1NCS2)[C@]12NC[C@H]1CCCO2", "relative_enthalpy_ev": 0.129}
{"isomer": "O=C(N[C@]12CC[C@H]1NCS2)[C@@]12NC[C@H]1CCCO2", "relative_enthalpy_ev": 0.714}
{"isomer": "O=C(N[C@]12CC[C@H]1NCS2)[C@@]12NC[C@@H]1CCCO2", "relative_enthalpy_ev": 0.000}
{"isomer": "O=C(N[C@]12CC[C@H]1NCS2)[C@]12NC[C@@H]1CCCO2", "relative_enthalpy_ev": 0.821}

C16H24

{"isomer": "CC(C)[C@H]1CCC[C@H](Cc2ccccc2)C1", "relative_enthalpy_ev": 0.045}
{"isomer": "CC(C)[C@H]1CCC[C@@H](Cc2ccccc2)C1", "relative_enthalpy_ev": 0.000}

C12H12O

{"isomer": "C#C[C@H]1C[C@@H]1c1ccc(OC)cc1", "relative_enthalpy_ev": 0.000}
{"isomer": "C#C[C@H]1C[C@H]1c1ccc(OC)cc1", "relative_enthalpy_ev": 0.023}